## Computed bond strengths of O=C(NCC1CC1)NC[N+](=O)[O-] (gas phase, 298.15 K, ±2 kJ/mol)

bond	radicals formed	bond dissociation enthalpy (kJ/mol)
C-H	O=C(NCC1[CH]C1)NC[N+](=O)[O-] + [H]	454
N-H	O=C([N]C[N+](=O)[O-])NCC1CC1 + [H]	446
C-H	O=C(NC[C]1CC1)NC[N+](=O)[O-] + [H]	446
N-H	O=C([N]CC1CC1)NC[N+](=O)[O-] + [H]	436
C-N	O=[C]NC[N+](=O)[O-] + [NH]CC1CC1	411
C-N	O=[C]NCC1CC1 + [NH]C[N+](=O)[O-]	396
C-C	[CH2]NC(=O)NC[N+](=O)[O-] + [CH]1CC1	392
C-H	O=C(N[CH]C1CC1)NC[N+](=O)[O-] + [H]	390
C-N	[NH]C(=O)NCC1CC1 + [CH2][N+](=O)[O-]	388
C-N	[NH]C(=O)NC[N+](=O)[O-] + [CH2]C1CC1	381
C-H	O=C(N[CH][N+](=O)[O-])NCC1CC1 + [H]	365
C-N	[CH2]NC(=O)NCC1CC1 + O=[N+][O-]	239